Calculated electron affinities of radicals (gas phase, 298.15 K, ±2 kJ/mol)

| radical | anion | electron affinity (kJ/mol) |
| --- | --- | --- |
| N#C[CH]CC(CN)N=O | N#C[CH-]CC(CN)N=O | 192 |